Calculated positions (Å), relaxed molecules. Atoms in the order of the SMILES, hydrogens last

C=C(O)Cc1ccccc1

atom x y z
C1 1.421 1.606 1.032
C2 2.071 0.726 0.271
O3 3.426 0.736 0.084
C4 1.461 -0.405 -0.501
C5 -0.032 -0.504 -0.377
C6 -0.611 -1.262 0.639
C7 -1.993 -1.334 0.774
C8 -2.815 -0.643 -0.111
C9 -2.247 0.115 -1.129
C10 -0.865 0.182 -1.259
H11 0.351 1.546 1.139
H12 1.948 2.392 1.555
H13 3.800 1.466 0.584
H14 1.933 -1.330 -0.160
H15 1.748 -0.285 -1.547
H16 0.027 -1.799 1.330
H17 -2.428 -1.930 1.564
H18 -3.890 -0.699 -0.010
H19 -2.879 0.650 -1.823
H20 -0.424 0.773 -2.052

Double bond: C1=C2
Aromatic bonds: C5:C6, C5:C10, C6:C7, C7:C8, C8:C9, C9:C10

O=C(COC(F)(F)F)/N=C/Cc1ccccc1

atom x y z
O1 -2.477 2.298 2.173
C2 -1.455 1.659 2.162
C3 -0.172 2.245 2.726
O4 1.012 1.652 2.189
C5 1.451 2.204 1.051
F6 1.876 3.459 1.223
F7 0.500 2.253 0.106
F8 2.457 1.482 0.599
N9 -1.365 0.315 1.789
C10 -1.675 -0.005 0.598
C11 -1.619 -1.419 0.125
C12 -0.505 -1.566 -0.887
C13 -0.773 -1.872 -2.219
C14 0.262 -1.978 -3.142
C15 1.576 -1.773 -2.740
C16 1.852 -1.462 -1.412
C17 0.817 -1.359 -0.492
H18 -0.180 3.322 2.576
H19 -0.143 2.036 3.793
H20 -1.939 0.757 -0.140
H21 -2.571 -1.677 -0.342
H22 -1.460 -2.069 0.983
H23 -1.796 -2.032 -2.535
H24 0.042 -2.219 -4.173
H25 2.382 -1.852 -3.456
H26 2.871 -1.293 -1.094
H27 1.031 -1.107 0.540

Double bonds: O1=C2, N9=C10
Aromatic bonds: C12:C13, C12:C17, C13:C14, C14:C15, C15:C16, C16:C17

N9=C10 E: C2 and C11 on opposite sides